## Computed conformers (gas phase, atoms numbered as in the SMILES, hydrogens last, ±0.4 kJ/mol)

### CO[C@H](NN)[C@H](N)C[C@H]1CCCCSCC1

conformer	shape	ΔE (kJ/mol)
1	C1-O2-C3-N4 -67°; O2-C3-N4-N5 -72°; C3-N4-N5-H22 -35°; O2-C3-C6-N7 -64°; C3-C6-N7-H25 171°	0.00
2	C1-O2-C3-N4 -65°; O2-C3-N4-N5 -48°; C3-N4-N5-H22 -91°; O2-C3-C6-N7 -56°; C3-C6-N7-H25 46°	4.63
3	C1-O2-C3-N4 -67°; O2-C3-N4-N5 -49°; C3-N4-N5-H22 -91°; O2-C3-C6-N7 -56°; C3-C6-N7-H25 51°	7.67
4	C1-O2-C3-N4 -69°; O2-C3-N4-N5 172°; C3-N4-N5-H22 -88°; O2-C3-C6-N7 60°; C3-C6-N7-H25 70°	11.18
5	C1-O2-C3-N4 -127°; O2-C3-N4-N5 53°; C3-N4-N5-H22 84°; O2-C3-C6-N7 -48°; C3-C6-N7-H25 50°	15.71

### CO[C@H](NN)[C@H](N)C[C@@H]1CCCCSCC1

conformer	shape	ΔE (kJ/mol)
1	C1-O2-C3-N4 -66°; O2-C3-N4-N5 165°; C3-N4-N5-H22 35°; O2-C3-C6-N7 63°; C3-C6-N7-H25 -69°	0.00
2	C1-O2-C3-N4 -66°; O2-C3-N4-N5 -49°; C3-N4-N5-H22 26°; O2-C3-C6-N7 -56°; C3-C6-N7-H25 49°	2.17
3	C1-O2-C3-N4 -66°; O2-C3-N4-N5 -74°; C3-N4-N5-H22 -38°; O2-C3-C6-N7 -62°; C3-C6-N7-H25 55°	5.54
4	C1-O2-C3-N4 -68°; O2-C3-N4-N5 -50°; C3-N4-N5-H22 78°; O2-C3-C6-N7 -175°; C3-C6-N7-H25 63°	6.05
5	C1-O2-C3-N4 -159°; O2-C3-N4-N5 61°; C3-N4-N5-H22 -33°; O2-C3-C6-N7 -170°; C3-C6-N7-H25 179°	6.25

### CO[C@H](NN)[C@@H](N)C[C@H]1CCCCSCC1

conformer	shape	ΔE (kJ/mol)
1	C1-O2-C3-N4 -153°; O2-C3-N4-N5 52°; C3-N4-N5-H22 85°; O2-C3-C6-N7 62°; C3-C6-N7-H25 -178°	0.00
2	C1-O2-C3-N4 62°; O2-C3-N4-N5 64°; C3-N4-N5-H22 33°; O2-C3-C6-N7 178°; C3-C6-N7-H25 -89°	12.13
3	C1-O2-C3-N4 -154°; O2-C3-N4-N5 65°; C3-N4-N5-H22 -78°; O2-C3-C6-N7 81°; C3-C6-N7-H25 -160°	13.07
4	C1-O2-C3-N4 -66°; O2-C3-N4-N5 -70°; C3-N4-N5-H22 87°; O2-C3-C6-N7 170°; C3-C6-N7-H25 61°	19.50
5	C1-O2-C3-N4 -66°; O2-C3-N4-N5 -67°; C3-N4-N5-H22 156°; O2-C3-C6-N7 48°; C3-C6-N7-H25 63°	26.11

### CO[C@H](NN)[C@@H](N)C[C@@H]1CCCCSCC1

conformer	shape	ΔE (kJ/mol)
1	C1-O2-C3-N4 -152°; O2-C3-N4-N5 64°; C3-N4-N5-H22 -79°; O2-C3-C6-N7 57°; C3-C6-N7-H25 -41°	0.00
2	C1-O2-C3-N4 -65°; O2-C3-N4-N5 -46°; C3-N4-N5-H22 -92°; O2-C3-C6-N7 179°; C3-C6-N7-H25 -36°	3.15
3	C1-O2-C3-N4 -154°; O2-C3-N4-N5 64°; C3-N4-N5-H22 165°; O2-C3-C6-N7 73°; C3-C6-N7-H25 93°	4.21
4	C1-O2-C3-N4 -153°; O2-C3-N4-N5 66°; C3-N4-N5-H22 -78°; O2-C3-C6-N7 63°; C3-C6-N7-H25 73°	4.84
5	C1-O2-C3-N4 -110°; O2-C3-N4-N5 62°; C3-N4-N5-H22 -85°; O2-C3-C6-N7 -63°; C3-C6-N7-H25 -54°	5.92

### CO[C@H](NN)Sc1cc(/C(Cl)=N/O)c2n[nH]nc2c1

conformer	shape	ΔE (kJ/mol)
1	C1-O2-C3-N4 -162°; O2-C3-N4-N5 56°; C3-N4-N5-H25 -32°; O2-C3-S6-C7 -153°; C3-S6-C7-C8 -43°	0.00
2	C1-O2-C3-N4 -159°; O2-C3-N4-N5 64°; C3-N4-N5-H25 160°; O2-C3-S6-C7 -156°; C3-S6-C7-C8 -51°	1.55
3	C1-O2-C3-N4 -163°; O2-C3-N4-N5 54°; C3-N4-N5-H25 -32°; O2-C3-S6-C7 68°; C3-S6-C7-C8 99°	7.49
4	C1-O2-C3-N4 -161°; O2-C3-N4-N5 55°; C3-N4-N5-H25 -32°; O2-C3-S6-C7 -154°; C3-S6-C7-C8 -53°	9.15
5	C1-O2-C3-N4 -74°; O2-C3-N4-N5 -44°; C3-N4-N5-H25 -92°; O2-C3-S6-C7 -57°; C3-S6-C7-C8 -94°	12.30

### CO[C@H](NN)Sc1nccc2cc(CCO)c(CO)cc12

conformer	shape	ΔE (kJ/mol)
1	C1-O2-C3-N4 -89°; O2-C3-N4-N5 -45°; C3-N4-N5-H27 -91°; O2-C3-S6-C7 -69°; C3-S6-C7-N8 -12°; hydrogen bond O19-H···O16 1.89 Å	0.00
2	C1-O2-C3-N4 -80°; O2-C3-N4-N5 176°; C3-N4-N5-H27 -83°; O2-C3-S6-C7 -82°; C3-S6-C7-N8 -4°	0.70
3	C1-O2-C3-N4 -82°; O2-C3-N4-N5 177°; C3-N4-N5-H27 -84°; O2-C3-S6-C7 -80°; C3-S6-C7-N8 -5°	6.43
4	C1-O2-C3-N4 -70°; O2-C3-N4-N5 176°; C3-N4-N5-H27 -160°; O2-C3-S6-C7 58°; C3-S6-C7-N8 62°; hydrogen bond N4-H···N8 2.17 Å	7.45
5	C1-O2-C3-N4 -82°; O2-C3-N4-N5 -43°; C3-N4-N5-H27 28°; O2-C3-S6-C7 -27°; C3-S6-C7-N8 128°; hydrogen bond O19-H···O16 1.94 Å	11.56